Computed electron affinities of radicals (isolated molecules, 298.15 K, ±1.9 kJ/mol):

| radical | anion | electron affinity (kJ/mol) |
| --- | --- | --- |
| SC1CC[N]C2CC12 | SC1CC[N-]C2CC12 | 93 |
| [S]C1C2CCC12 | [S-]C1C2CCC12 | 188 |
| [S]C1CCCCCC1 | [S-]C1CCCCCC1 | 204 |
| [S]C1CCCCCCC1 | [S-]C1CCCCCCC1 | 204 |
| [S]C1CCCC2CCC12 | [S-]C1CCCC2CCC12 | 205 |
| [S]C1CCNC2CC12 | [S-]C1CCNC2CC12 | 211 |
| [S]C1CCC2CCSC12 | [S-]C1CCC2CCSC12 | 213 |
| [S]C1CCCNC1 | [S-]C1CCCNC1 | 217 |
| [S]C1CCCCOC1 | [S-]C1CCCCOC1 | 218 |
| [S]C1CCCNC1COc1nncc2ccccc12 | [S-]C1CCCNC1COc1nncc2ccccc12 | 237 |
| [S]C1CCSO1 | [S-]C1CCSO1 | 244 |
| [S]C1CC(Cl)CN1 | [S-]C1CC(Cl)CN1 | 244 |